Geometry and vibrations (calculated, gas phase, Å, at the energy minimum):

CO[C@@](O)(CC(=O)O)CS(C)(=O)=O, C6H12O6S:

25
CO[C@@](O)(CC(=O)O)CS(C)(=O)=O C6H12O6S
H -2.7338 0.2523 0.4979
O 2.0664 -0.5781 2.0060
H -2.7833 0.8028 -2.7951
S 2.3764 0.0917 0.7646
H 1.0274 1.9401 1.2888
C -1.3873 -0.2123 -2.0898
H -2.0629 1.3621 1.7047
H -0.5852 -2.1037 -1.5744
O -0.1895 -1.7773 1.0097
O 3.6862 -0.0497 0.2041
H -2.0102 -1.6601 -0.6342
H 1.2021 0.2559 -1.2724
C 2.0564 1.8108 0.9735
O -0.5730 0.3063 -2.8090
H 0.5191 -1.5725 1.6416
H 2.2562 2.3159 0.0329
O -0.6614 0.4626 0.5711
C -1.9291 0.4010 1.2181
H 2.7562 2.1409 1.7381
C -0.1893 -0.7661 0.0554
O -2.6923 0.1177 -2.1197
H 1.6708 -1.3935 -0.8350
C 1.2189 -0.4733 -0.4653
H -1.9466 -0.3924 1.9619
C -1.0921 -1.2810 -1.0736

Frequencies (harmonic, cm-1): 39, 51, 87, 102, 115, 127, 185, 202, 212, 234, 256, 284, 306, 357, 385, 408, 425, 469, 492, 536, 585, 626, 663, 684, 715, 744, 785, 818, 887, 918, 931, 983, 990, 1056, 1081, 1097, 1115, 1168, 1190, 1213, 1218, 1254, 1287, 1297, 1322, 1351, 1366, 1407, 1437, 1455, 1467, 1471, 1477, 1486, 1513, 1527, 1813, 3045, 3068, 3084, 3093, 3124, 3151, 3154, 3155, 3170, 3199, 3637, 3760
Zero-point energy: 123.4 kcal/mol
Entropy at 298.15 K (vibrations below 60 cm^-1 counted as 60): 495.4 J/(mol K)
Rotational constants (GHz): 1.218, 0.468, 0.423

CC(=O)C/C=N\CBr, C5H8BrNO:

16
CC(=O)C/C=N\CBr C5H8BrNO
C 0.8472 0.0194 -0.3646
H -0.1742 -2.6159 -0.7459
H 0.0486 -0.0516 -1.0973
C -0.1118 -2.2834 0.2910
N -0.2355 2.0765 0.5805
H -0.6939 1.9409 -1.4941
Br -2.5969 0.8290 -0.3438
H -1.0654 -1.8105 0.5291
C 0.9905 -1.2752 0.4309
H 0.0696 -3.1301 0.9448
C 0.6421 1.1546 0.6045
H 1.3367 1.1654 1.4404
H 1.8004 0.1812 -0.8720
H -1.6547 3.0958 -0.5305
O 1.9471 -1.4353 1.1532
C -1.1496 2.1393 -0.5263

Frequencies (harmonic, cm-1): 24, 50, 82, 149, 162, 220, 283, 367, 435, 510, 586, 600, 649, 804, 872, 929, 957, 973, 1015, 1062, 1100, 1177, 1212, 1232, 1278, 1323, 1399, 1408, 1461, 1472, 1482, 1514, 1698, 1779, 3041, 3056, 3082, 3111, 3130, 3146, 3168, 3182
Zero-point energy: 78.9 kcal/mol
Entropy at 298.15 K (vibrations below 60 cm^-1 counted as 60): 410.1 J/(mol K)
Rotational constants (GHz): 2.375, 0.752, 0.604

Fc1nnnn1CCc1ccc2c(ccc3ocnc32)c1, C14H10FN5O:

31
Fc1nnnn1CCc1ccc2c(ccc3ocnc32)c1 C14H10FN5O
N 2.2003 0.7985 3.2253
F -0.4870 -1.2081 2.6804
N 0.8681 0.6062 3.1141
C 0.0184 2.4495 1.7369
C 0.6965 -0.6917 2.8557
C -1.0516 -1.2265 -2.5148
C 0.4950 -0.1090 -1.0489
C 0.0092 -1.9110 -3.0570
C -0.8477 -0.2892 -1.4741
H -2.3937 1.8949 0.6114
N -2.2247 -1.6257 -3.1537
N 2.7563 -0.3558 3.0628
H -1.0646 1.2839 3.2182
H -2.9002 0.2958 -1.2014
H 1.0161 2.8788 1.6492
H -0.6980 3.2715 1.7600
H 1.7772 0.9664 0.3109
C -0.0734 1.7095 3.0726
H -2.4071 -3.0533 -4.7147
C -0.2644 1.5328 0.5798
C 1.3421 -1.7591 -2.6507
C -1.5950 1.3318 0.1442
H 2.1436 -2.3243 -3.1007
H 2.5626 -0.6877 -1.2762
C 1.5595 -0.8517 -1.6454
O -0.4768 -2.7383 -4.0300
C 0.7529 0.8217 -0.0150
H 0.1573 2.3669 3.9072
C -1.8157 -2.4951 -4.0111
C -1.8848 0.4456 -0.8629
N 1.8294 -1.3272 2.8279

Frequencies (harmonic, cm-1): 24, 27, 32, 64, 101, 136, 154, 208, 235, 257, 275, 310, 336, 379, 415, 432, 460, 486, 514, 522, 539, 609, 634, 644, 655, 664, 712, 718, 725, 732, 760, 796, 812, 825, 845, 868, 903, 921, 934, 955, 966, 979, 986, 995, 1026, 1046, 1090, 1118, 1125, 1130, 1160, 1183, 1191, 1220, 1257, 1268, 1278, 1292, 1300, 1335, 1337, 1377, 1391, 1398, 1403, 1437, 1458, 1486, 1493, 1502, 1550, 1551, 1568, 1625, 1631, 1644, 1688, 3058, 3082, 3112, 3143, 3157, 3168, 3189, 3204, 3223, 3282
Zero-point energy: 144.0 kcal/mol
Entropy at 298.15 K (vibrations below 60 cm^-1 counted as 60): 524.0 J/(mol K)
Rotational constants (GHz): 0.685, 0.198, 0.178

C1CC[C@@H]2[C@H](C1)[C@@H]1CCCN[C@@H]21, C11H19N:

31
C1CC[C@@H]2[C@H](C1)[C@@H]1CCCN[C@@H]21 C11H19N
H -0.6053 1.0283 -1.5094
C -1.2571 0.1525 -1.5258
H 2.0880 -1.7756 -1.7196
C 1.2914 1.3744 2.4810
H -2.2802 0.5307 -1.4959
N 1.6389 0.1116 1.8036
H 0.6863 -2.0865 0.1935
H -0.3712 2.4164 3.3379
H -1.0747 2.0736 0.9714
C 0.5552 -1.1336 -0.3210
H 1.8972 1.4627 3.3825
H 2.6170 0.1435 1.5407
H 1.5395 -0.1259 -1.9550
H -1.9169 -1.1979 -3.0819
C -0.6793 -0.0421 1.0405
H -1.6726 -1.5502 -0.2818
H -0.8503 0.0693 -3.6411
C -1.0179 -0.6353 -2.8249
H 0.6315 -1.7372 -3.7039
H 1.5227 2.2385 1.8387
C 0.1738 -1.6068 -2.7230
C -1.1557 1.2422 1.6770
H 0.9122 0.9489 0.0139
C -0.9634 -0.7220 -0.3208
C 0.7805 0.0497 0.6400
C 1.2053 -1.1353 -1.6985
H -0.7362 -0.8359 1.7915
C -0.1935 1.4501 2.8630
H -0.1813 -2.5927 -2.4132
H -0.3965 0.6797 3.6101
H -2.1873 1.2051 2.0307

Frequencies (harmonic, cm-1): 102, 115, 167, 185, 231, 295, 308, 360, 389, 415, 462, 503, 516, 554, 597, 697, 768, 794, 806, 826, 847, 858, 892, 924, 927, 962, 978, 990, 1001, 1034, 1064, 1074, 1098, 1108, 1120, 1125, 1151, 1164, 1175, 1192, 1205, 1234, 1238, 1252, 1266, 1271, 1293, 1297, 1318, 1332, 1334, 1342, 1364, 1370, 1373, 1379, 1387, 1404, 1422, 1456, 1460, 1486, 1491, 1498, 1500, 1506, 1509, 1517, 2913, 2938, 3020, 3023, 3029, 3030, 3035, 3035, 3042, 3052, 3065, 3068, 3076, 3080, 3082, 3084, 3088, 3093, 3499
Zero-point energy: 180.9 kcal/mol
Entropy at 298.15 K (vibrations below 60 cm^-1 counted as 60): 407.4 J/(mol K)
Rotational constants (GHz): 2.075, 0.632, 0.532

O=C(/C=C/C(O)O)Cc1ccccc1, C11H12O3:

26
O=C(/C=C/C(O)O)Cc1ccccc1 C11H12O3
H -2.3596 1.8132 1.4649
C 1.0971 -1.6545 -1.2554
H -2.4250 0.7332 3.7723
O -0.8195 1.8943 3.6922
H 0.2743 1.3701 -2.5263
O -2.3558 1.3120 -1.0028
H 0.6385 -2.5568 -0.8718
C -1.4984 0.7667 3.1950
H -1.5159 -1.6889 -1.3102
C -1.7375 0.3317 -0.6417
C -1.4118 0.0760 0.7882
C -1.8036 0.9247 1.7390
H -0.0453 2.0304 3.1373
H -0.8527 -0.8147 1.0402
O -0.7553 -0.4072 3.3785
C 0.8957 0.5503 -2.1885
C 3.0778 -0.3965 -1.8031
H 4.1545 -0.3152 -1.8470
H 3.0977 -2.3735 -0.9685
H -1.6622 -0.4773 -2.6001
H -0.5678 -0.4800 4.3170
C 2.2794 0.6557 -2.2422
C 2.4842 -1.5515 -1.3092
C -1.2148 -0.6903 -1.6312
H 2.7349 1.5569 -2.6281
C 0.2912 -0.6088 -1.6984

Frequencies (harmonic, cm-1): 20, 23, 31, 80, 113, 127, 141, 225, 269, 308, 330, 363, 394, 410, 464, 479, 532, 547, 602, 628, 657, 701, 717, 768, 828, 861, 886, 904, 928, 938, 960, 990, 1007, 1015, 1019, 1050, 1067, 1090, 1121, 1150, 1173, 1200, 1209, 1221, 1241, 1283, 1298, 1311, 1332, 1346, 1366, 1421, 1468, 1476, 1489, 1532, 1633, 1652, 1697, 1755, 3050, 3054, 3122, 3172, 3174, 3182, 3188, 3197, 3199, 3208, 3803, 3842
Zero-point energy: 131.6 kcal/mol
Entropy at 298.15 K (vibrations below 60 cm^-1 counted as 60): 485.9 J/(mol K)
Rotational constants (GHz): 1.001, 0.373, 0.323

O=C(/C=C\C(O)O)Cc1ccccc1, C11H12O3:

26
O=C(/C=C\C(O)O)Cc1ccccc1 C11H12O3
H 2.4973 1.9383 0.3745
C -2.5476 -1.5057 2.1259
O -3.0637 -2.0598 0.9409
C 1.5746 0.3552 -0.7394
C 1.0832 0.8640 -3.0512
O -3.6094 -1.3017 3.0070
H -0.3799 1.0756 1.1883
H 0.6483 -1.0147 -2.1086
H 2.0790 -1.5310 0.1772
C 1.0628 -0.0225 -1.9820
C 1.5361 -0.6180 0.4149
H 0.6855 0.5594 -4.0089
C -1.9193 -0.1560 1.9012
C 0.1054 -1.0039 0.7264
C 2.0981 1.6366 -0.5854
H 1.9840 -0.1580 1.2969
H -2.2875 -2.3599 0.4495
C 2.1214 2.5253 -1.6560
H -1.8097 -2.1944 2.5528
H 2.5361 3.5146 -1.5239
C 1.6142 2.1405 -2.8910
C -0.7527 0.0637 1.2811
O -0.3009 -2.1332 0.4991
H -2.4833 0.6808 2.2933
H 1.6327 2.8285 -3.7239
H -4.1047 -2.1236 3.0414

Frequencies (harmonic, cm-1): 26, 27, 34, 86, 116, 168, 195, 233, 292, 312, 343, 369, 410, 447, 464, 497, 548, 574, 589, 627, 683, 710, 734, 762, 793, 835, 862, 873, 933, 954, 991, 1004, 1009, 1019, 1024, 1050, 1067, 1097, 1111, 1133, 1174, 1201, 1207, 1221, 1244, 1290, 1300, 1315, 1334, 1366, 1405, 1417, 1476, 1480, 1489, 1533, 1633, 1652, 1670, 1729, 2998, 3056, 3120, 3172, 3173, 3174, 3189, 3191, 3199, 3210, 3736, 3837
Zero-point energy: 131.8 kcal/mol
Entropy at 298.15 K (vibrations below 60 cm^-1 counted as 60): 476.7 J/(mol K)
Rotational constants (GHz): 1.662, 0.302, 0.298